Conformers, calculated (isolated molecules, atoms numbered as in the SMILES, hydrogens last, from a machine-learned potential, ±0.4 kJ/mol):

**C=C[C@H]1CN[C@@](O)(NN)C1**

conformer	shape	relative energy (kJ/mol)
1	C1-C2-C3-C4 4°; N5-C6-O7-H18 -17°; N5-C6-N8-N9 -61°; C6-N8-N9-H20 164°	0.0
2	C1-C2-C3-C4 -124°; N5-C6-O7-H18 29°; N5-C6-N8-N9 -171°; C6-N8-N9-H20 -86°	3.1
3	C1-C2-C3-C4 6°; N5-C6-O7-H18 168°; N5-C6-N8-N9 49°; C6-N8-N9-H20 -29°	3.3
4	C1-C2-C3-C4 8°; N5-C6-O7-H18 162°; N5-C6-N8-N9 -43°; C6-N8-N9-H20 34°; hydrogen bond N9-H···N5 2.28 Å	3.6
5	C1-C2-C3-C4 7°; N5-C6-O7-H18 27°; N5-C6-N8-N9 -171°; C6-N8-N9-H20 -86°	4.0

**N#Cc1cccc(C(=O)CCN)c1**

conformer	shape	relative energy (kJ/mol)
1	C6-C7-C8-O9 -1°; C7-C8-C10-C11 -177°; C8-C10-C11-N12 67°; C10-C11-N12-H21 -75°	0.0
2	C6-C7-C8-O9 -180°; C7-C8-C10-C11 -177°; C8-C10-C11-N12 67°; C10-C11-N12-H21 -75°	1.0
3	C6-C7-C8-O9 0°; C7-C8-C10-C11 177°; C8-C10-C11-N12 -66°; C10-C11-N12-H21 60°	3.8
4	C6-C7-C8-O9 -179°; C7-C8-C10-C11 -177°; C8-C10-C11-N12 66°; C10-C11-N12-H21 58°	5.2

**OB(O)C[P@H][C@H]1CO1**

conformer	shape	relative energy (kJ/mol)
1	H9-O1-B2-O3 -179°; O1-B2-O3-H10 -1°; O1-B2-C4-P5 -49°; B2-C4-P5-C6 82°; C4-P5-C6-C7 -127°; hydrogen bond O1-H···O8 1.82 Å	0.0
2	H9-O1-B2-O3 1°; O1-B2-O3-H10 180°; O1-B2-C4-P5 -61°; B2-C4-P5-C6 165°; C4-P5-C6-C7 -126°	18.5
3	H9-O1-B2-O3 1°; O1-B2-O3-H10 -179°; O1-B2-C4-P5 -57°; B2-C4-P5-C6 -64°; C4-P5-C6-C7 100°	23.4
4	H9-O1-B2-O3 0°; O1-B2-O3-H10 0°; O1-B2-C4-P5 -127°; B2-C4-P5-C6 -81°; C4-P5-C6-C7 -130°	28.1

**OB(O)C[P@H][C@@H]1CO1**

conformer	shape	relative energy (kJ/mol)
1	H9-O1-B2-O3 1°; O1-B2-O3-H10 180°; O1-B2-C4-P5 -138°; B2-C4-P5-C6 -85°; C4-P5-C6-C7 140°; hydrogen bond O3-H···O8 1.85 Å	0.0
2	H9-O1-B2-O3 -175°; O1-B2-O3-H10 0°; O1-B2-C4-P5 -77°; B2-C4-P5-C6 44°; C4-P5-C6-C7 122°; hydrogen bond O1-H···O8 2.10 Å	4.7
3	H9-O1-B2-O3 -176°; O1-B2-O3-H10 -180°; O1-B2-C4-P5 -32°; B2-C4-P5-C6 -83°; C4-P5-C6-C7 152°	22.6
4	H9-O1-B2-O3 0°; O1-B2-O3-H10 1°; O1-B2-C4-P5 -70°; B2-C4-P5-C6 169°; C4-P5-C6-C7 152°	26.0
5	H9-O1-B2-O3 0°; O1-B2-O3-H10 2°; O1-B2-C4-P5 -71°; B2-C4-P5-C6 168°; C4-P5-C6-C7 -86°	30.7

**CC(C)CC(=N)OCC=O**

conformer	shape	relative energy (kJ/mol)
1	C1-C2-C4-C5 -176°; C2-C4-C5-N6 -114°; C4-C5-O7-C8 178°; C5-O7-C8-C9 69°; O7-C8-C9-O10 -175°	0.0
2	C1-C2-C4-C5 -176°; C2-C4-C5-N6 -115°; C4-C5-O7-C8 -177°; C5-O7-C8-C9 -68°; O7-C8-C9-O10 174°	0.3
3	C1-C2-C4-C5 -59°; C2-C4-C5-N6 120°; C4-C5-O7-C8 -175°; C5-O7-C8-C9 74°; O7-C8-C9-O10 7°	2.2
4	C1-C2-C4-C5 -173°; C2-C4-C5-N6 82°; C4-C5-O7-C8 178°; C5-O7-C8-C9 -75°; O7-C8-C9-O10 -8°	2.5
5	C1-C2-C4-C5 -179°; C2-C4-C5-N6 -120°; C4-C5-O7-C8 -179°; C5-O7-C8-C9 178°; O7-C8-C9-O10 0°	7.0

**CONC(=O)Nc1ccc(F)cc1**

conformer	shape	relative energy (kJ/mol)
1	C1-O2-N3-C4 127°; O2-N3-C4-O5 161°; N3-C4-N6-C7 -176°; C4-N6-C7-C8 -173°	0.0
2	C1-O2-N3-C4 76°; O2-N3-C4-O5 -156°; N3-C4-N6-C7 176°; C4-N6-C7-C8 -180°	7.0
3	C1-O2-N3-C4 -95°; O2-N3-C4-O5 20°; N3-C4-N6-C7 -171°; C4-N6-C7-C8 -21°	19.8